Deprotonation enthalpies of O=C(O)CBCC(F)(F)F (calculated, isolated molecules, 298.15 K, ±0.02 eV):

ion formed,atom,deprotonation enthalpy (eV)
O=C(O)[CH-]BCC(F)(F)F,C,14.255
O=C([O-])CBCC(F)(F)F,O,14.511